# Conformers (computed, gas phase, atoms numbered as in the SMILES, hydrogens last, from a machine-learned potential, ±0.1 kcal/mol)

## O=C(Nc1ccccc1)c1cnon1

conformer,shape,relative energy (kcal/mol)
1,O1-C2-N3-C4 0°; C2-N3-C4-C5 180°; O1-C2-C10-C11 -1°,0.00
2,O1-C2-N3-C4 0°; C2-N3-C4-C5 0°; O1-C2-C10-C11 -151°,7.03

## CC(C)c1cccc(S(=O)(=O)NCN(C)C)c1

conformer,shape,relative energy (kcal/mol)
1,C1-C2-C4-C5 115°; C7-C8-S9-O10 -161°; C8-S9-N12-C13 69°; S9-N12-C13-N14 121°; N12-C13-N14-C15 -64°,0.00
2,C1-C2-C4-C5 120°; C7-C8-S9-O10 11°; C8-S9-N12-C13 85°; S9-N12-C13-N14 -131°; N12-C13-N14-C15 63°,0.47
3,C1-C2-C4-C5 65°; C7-C8-S9-O10 159°; C8-S9-N12-C13 -60°; S9-N12-C13-N14 -165°; N12-C13-N14-C15 71°,0.71
4,C1-C2-C4-C5 118°; C7-C8-S9-O10 -140°; C8-S9-N12-C13 -79°; S9-N12-C13-N14 150°; N12-C13-N14-C15 -68°,1.03

## CSCC(=O)O/N=C\c1ccc(C)cc1

conformer,shape,relative energy (kcal/mol)
1,C1-S2-C3-C4 68°; S2-C3-C4-O5 -96°; C3-C4-O6-N7 5°; C4-O6-N7-C8 -176°; N7-C8-C9-C10 3°,0.00
2,C1-S2-C3-C4 -62°; S2-C3-C4-O5 102°; C3-C4-O6-N7 -177°; C4-O6-N7-C8 -164°; N7-C8-C9-C10 19°,0.37
3,C1-S2-C3-C4 -62°; S2-C3-C4-O5 100°; C3-C4-O6-N7 -178°; C4-O6-N7-C8 -164°; N7-C8-C9-C10 20°,0.41
4,C1-S2-C3-C4 -63°; S2-C3-C4-O5 101°; C3-C4-O6-N7 -180°; C4-O6-N7-C8 -168°; N7-C8-C9-C10 22°,0.42
5,C1-S2-C3-C4 -65°; S2-C3-C4-O5 96°; C3-C4-O6-N7 -178°; C4-O6-N7-C8 -164°; N7-C8-C9-C10 -159°,0.42

## C[S@@](=O)C/C(=N/O)c1ccncc1

conformer,shape,relative energy (kcal/mol)
1,C1-S2-C4-C5 -56°; S2-C4-C5-N6 87°; C5-N6-O7-H19 179°; C4-C5-C8-C9 45°,0.00
2,C1-S2-C4-C5 179°; S2-C4-C5-N6 -78°; C5-N6-O7-H19 -177°; C4-C5-C8-C9 135°,0.45
3,C1-S2-C4-C5 75°; S2-C4-C5-N6 -108°; C5-N6-O7-H19 175°; C4-C5-C8-C9 46°,0.89
4,C1-S2-C4-C5 -169°; S2-C4-C5-N6 116°; C5-N6-O7-H19 180°; C4-C5-C8-C9 114°,1.58

## C[C@@H]1CCC[C@@H]1OCC#CC(F)(F)F

conformer,shape,relative energy (kcal/mol)
1,C5-C6-O7-C8 83°; C6-O7-C8-C9 71°,0.00
2,C5-C6-O7-C8 173°; C6-O7-C8-C9 -67°,0.78
3,C5-C6-O7-C8 81°; C6-O7-C8-C9 -178°,1.04
4,C5-C6-O7-C8 107°; C6-O7-C8-C9 -65°,1.07
5,C5-C6-O7-C8 158°; C6-O7-C8-C9 75°,1.15

## C[C@@H]1CCC[C@H]1OCC#CC(F)(F)F

conformer,shape,relative energy (kcal/mol)
1,C5-C6-O7-C8 -71°; C6-O7-C8-C9 -67°,0.00
2,C5-C6-O7-C8 -170°; C6-O7-C8-C9 68°,0.22
3,C5-C6-O7-C8 -168°; C6-O7-C8-C9 67°,0.47
4,C5-C6-O7-C8 -157°; C6-O7-C8-C9 -75°,0.99
5,C5-C6-O7-C8 -72°; C6-O7-C8-C9 179°,1.07